**Conformers, computed (gas phase, atoms numbered as in the SMILES, hydrogens last, ±0.4 kJ/mol)**

**C=C[C@H](S)C[C@H](C=C)c1ccc(Cl)cc1**

conformer: shape, energy above the lowest (kJ/mol)
- 1: C1-C2-C3-S4 -119°; C2-C3-S4-H20 53°; C2-C3-C5-C6 -177°; C3-C5-C6-C7 -179°; C5-C6-C7-C8 -3°, 0.0
- 2: C1-C2-C3-S4 -116°; C2-C3-S4-H20 -66°; C2-C3-C5-C6 -175°; C3-C5-C6-C7 -179°; C5-C6-C7-C8 -2°, 3.1
- 3: C1-C2-C3-S4 -116°; C2-C3-S4-H20 -66°; C2-C3-C5-C6 -174°; C3-C5-C6-C7 179°; C5-C6-C7-C8 114°, 4.4
- 4: C1-C2-C3-S4 -114°; C2-C3-S4-H20 -67°; C2-C3-C5-C6 -64°; C3-C5-C6-C7 -65°; C5-C6-C7-C8 116°, 5.9
- 5: C1-C2-C3-S4 -119°; C2-C3-S4-H20 168°; C2-C3-C5-C6 -178°; C3-C5-C6-C7 178°; C5-C6-C7-C8 -2°, 7.6

**C=C[C@H](S)C[C@@H](C=C)c1ccc(Cl)cc1**

- 1: C1-C2-C3-S4 -118°; C2-C3-S4-H20 54°; C2-C3-C5-C6 -63°; C3-C5-C6-C7 179°; C5-C6-C7-C8 -116°, 0.0
- 2: C1-C2-C3-S4 -117°; C2-C3-S4-H20 52°; C2-C3-C5-C6 -177°; C3-C5-C6-C7 61°; C5-C6-C7-C8 -111°, 3.0
- 3: C1-C2-C3-S4 -115°; C2-C3-S4-H20 -169°; C2-C3-C5-C6 -64°; C3-C5-C6-C7 178°; C5-C6-C7-C8 -115°, 4.1
- 4: C1-C2-C3-S4 111°; C2-C3-S4-H20 -57°; C2-C3-C5-C6 -67°; C3-C5-C6-C7 179°; C5-C6-C7-C8 2°, 4.3
- 5: C1-C2-C3-S4 -117°; C2-C3-S4-H20 -63°; C2-C3-C5-C6 -174°; C3-C5-C6-C7 61°; C5-C6-C7-C8 -114°, 5.8

**CC(=O)O[C@H](CO)COC(F)(F)F**

- 1: C1-C2-O4-C5 179°; C2-O4-C5-C6 -159°; O4-C5-C6-O7 64°; C5-C6-O7-H20 -65°; O4-C5-C8-O9 65°, 0.0
- 2: C1-C2-O4-C5 -177°; C2-O4-C5-C6 -86°; O4-C5-C6-O7 175°; C5-C6-O7-H20 -79°; O4-C5-C8-O9 -71°, 2.4
- 3: C1-C2-O4-C5 -179°; C2-O4-C5-C6 -158°; O4-C5-C6-O7 178°; C5-C6-O7-H20 -79°; O4-C5-C8-O9 60°, 4.7
- 4: C1-C2-O4-C5 -177°; C2-O4-C5-C6 -70°; O4-C5-C6-O7 96°; C5-C6-O7-H20 -48°; O4-C5-C8-O9 -175°; hydrogen bond O7-H···O3 1.93 Å, 5.4
- 5: C1-C2-O4-C5 -178°; C2-O4-C5-C6 -160°; O4-C5-C6-O7 63°; C5-C6-O7-H20 -64°; O4-C5-C8-O9 72°, 6.4

**NCc1ncccc1-c1cccs1**

- 1: H14-N1-C2-C3 -59°; N1-C2-C3-N4 87°; C7-C8-C9-C10 -138°, 0.0
- 2: H14-N1-C2-C3 67°; N1-C2-C3-N4 32°; C7-C8-C9-C10 -56°, 5.2
- 3: H14-N1-C2-C3 46°; N1-C2-C3-N4 -33°; C7-C8-C9-C10 -134°, 5.6
- 4: H14-N1-C2-C3 -74°; N1-C2-C3-N4 -117°; C7-C8-C9-C10 -124°, 12.0

**CC(=O)N/C=C/[C@H]1C[C@@H]1c1ccc(C)cc1**

- 1: C1-C2-N4-C5 -179°; C2-N4-C5-C6 179°; C5-C6-C7-C8 149°; C8-C9-C10-C11 -31°, 0.0
- 2: C1-C2-N4-C5 178°; C2-N4-C5-C6 -178°; C5-C6-C7-C8 146°; C8-C9-C10-C11 -132°, 3.4
- 3: C1-C2-N4-C5 179°; C2-N4-C5-C6 -177°; C5-C6-C7-C8 -97°; C8-C9-C10-C11 56°, 5.9
- 4: C1-C2-N4-C5 178°; C2-N4-C5-C6 1°; C5-C6-C7-C8 151°; C8-C9-C10-C11 151°, 6.3
- 5: C1-C2-N4-C5 -1°; C2-N4-C5-C6 -177°; C5-C6-C7-C8 26°; C8-C9-C10-C11 151°, 7.0

**O=C(N[C@H]1C[C@@H](Cl)CC[C@H](COc2nnno2)C1)c1ccccc1**

- 1: O1-C2-N3-C4 7°; C2-N3-C4-C5 167°; C9-C10-C11-O12 -67°; C10-C11-O12-C13 176°; C11-O12-C13-N14 -1°, 0.0
- 2: O1-C2-N3-C4 -7°; C2-N3-C4-C5 163°; C9-C10-C11-O12 178°; C10-C11-O12-C13 -74°; C11-O12-C13-N14 0°, 0.3
- 3: O1-C2-N3-C4 -4°; C2-N3-C4-C5 76°; C9-C10-C11-O12 164°; C10-C11-O12-C13 176°; C11-O12-C13-N14 0°, 0.8
- 4: O1-C2-N3-C4 -11°; C2-N3-C4-C5 168°; C9-C10-C11-O12 -179°; C10-C11-O12-C13 -68°; C11-O12-C13-N14 0°, 1.1
- 5: O1-C2-N3-C4 3°; C2-N3-C4-C5 -61°; C9-C10-C11-O12 61°; C10-C11-O12-C13 81°; C11-O12-C13-N14 3°, 2.0